# Computed bond lengths and angles (gas phase, atoms numbered as in the SMILES, hydrogens last)

## CC(=O)NC[C@H](O)CBr

bond	length (Å)
C1-C2	1.505
C2=O3	1.227
C2-N4	1.349
N4-C5	1.454
C5-C6	1.531
C6-O7	1.409
C6-C8	1.518
C8-Br9	1.951

angle	value (degrees)
C1-C2-O3	121.5
C1-C2-N4	116.5
O3-C2-N4	122.0
C2-N4-C5	122.9
N4-C5-C6	115.2
C5-C6-O7	112.6
C5-C6-C8	113.4
O7-C6-C8	107.8
C6-C8-Br9	111.8

## CO[C@H]1CCC[C@H](NC(C)=O)C1

bond	length (Å)
C1-O2	1.413
O2-C3	1.419
C3-C4	1.520
C4-C5	1.527
C5-C6	1.527
C6-C7	1.521
C7-N8	1.452
N8-C9	1.356
C9-C10	1.509
C9=O11	1.221
C7-C12	1.525
C12-C3	1.526

angle	value (degrees)
C1-O2-C3	113.7
O2-C3-C4	106.3
O2-C3-C12	112.3
C4-C3-C12	110.1
C3-C4-C5	111.3
C4-C5-C6	111.7
C5-C6-C7	110.5
C6-C7-N8	110.5
C6-C7-C12	110.3
N8-C7-C12	111.5
C7-N8-C9	121.4
N8-C9-C10	116.0
N8-C9-O11	122.1
C10-C9-O11	121.9

## CO[C@H]1CCC[C@@H](NC(C)=O)C1

bond	length (Å)
C1-O2	1.411
O2-C3	1.429
C3-C4	1.525
C4-C5	1.525
C5-C6	1.524
C6-C7	1.530
C7-N8	1.453
N8-C9	1.353
C9-C10	1.510
C9=O11	1.222
C7-C12	1.527
C12-C3	1.522

angle	value (degrees)
C1-O2-C3	113.7
O2-C3-C4	112.3
O2-C3-C12	107.0
C4-C3-C12	110.8
C3-C4-C5	111.4
C4-C5-C6	110.7
C5-C6-C7	111.6
C6-C7-N8	111.4
C6-C7-C12	110.9
N8-C7-C12	110.0
C7-N8-C9	121.3
N8-C9-C10	115.6
N8-C9-O11	122.6
C10-C9-O11	121.8

## c1cc2cnc3snnc3c2cn1

bond	length (Å)
C1:C2	1.374
C2:C3	1.407
C3:C4	1.434
C4:N5	1.308
N5:C6	1.359
C6:S7	1.705
S7:N8	1.699
N8:N9	1.282
N9:C10	1.368
C10:C11	1.422
C11:C12	1.412
C12:N13	1.317
N13:C1	1.355
C11:C3	1.405
C10:C6	1.390

angle	value (degrees)
C2-C1-N13	123.9
C1-C2-C3	118.6
C2-C3-C4	122.8
C2-C3-C11	117.9
C4-C3-C11	119.3
C3-C4-N5	124.9
C4-N5-C6	115.2
N5-C6-S7	126.8
N5-C6-C10	125.9
S7-C6-C10	107.4
C6-S7-N8	92.1
S7-N8-N9	112.9
N8-N9-C10	113.2
N9-C10-C11	126.7